## Isomers, calculated (isolated molecules, 298.15 K)

### C16H20O (±1.1 kJ/mol)

| isomer | relative enthalpy (kJ/mol) |
| --- | --- |
| C=CC[C@H](C=C)OC/C=C/Cc1ccccc1 | 0.0 |
| C=CC[C@H](C=C)OC/C=C\Cc1ccccc1 | 1.5 |

### C14H25NO2 (±1.1 kJ/mol)

| isomer | relative enthalpy (kJ/mol) |
| --- | --- |
| CC(C)(C)[C@H]1CC[C@H]2CCO[C@@H](C(N)=O)C[C@@H]21 | 0.0 |
| CC(C)(C)[C@H]1CC[C@H]2CCO[C@H](C(N)=O)C[C@@H]21 | 3.3 |
| CC(C)(C)[C@H]1CC[C@H]2CCO[C@@H](C(N)=O)C[C@H]21 | 22.5 |
| CC(C)(C)[C@H]1CC[C@H]2CCO[C@H](C(N)=O)C[C@H]21 | 23.9 |

### C10H15NO (±0.9 kJ/mol)

| isomer | relative enthalpy (kJ/mol) |
| --- | --- |
| CC(C)(C)[C@H](C=O)/C=C/CC#N | 0.0 |
| CC(C)(C)[C@H](C=O)/C=C\CC#N | 6.9 |

### C7H15FO2Si (±2 kJ/mol)

| isomer | relative enthalpy (kJ/mol) |
| --- | --- |
| C[Si](C)(C)C[C@H](F)CC(=O)O | 0.0 |
| C[Si](C)(C)[C@H](CCF)C(=O)O | 4.5 |
| C[Si](C)(C)[C@H](F)CCC(=O)O | 25.5 |
| C[Si](C)(C)CC(=O)OCCF | 41.2 |
| COC(=O)[C@H](F)C[Si](C)(C)C | 60.8 |
| COC(=O)C[C@H](F)[Si](C)(C)C | 72.2 |
| C[Si](C)(C)[C@H](O)CC(=O)CF | 115.3 |

### C3H4F2O (±1.2 kJ/mol)

| isomer | relative enthalpy (kJ/mol) |
| --- | --- |
| O=C(F)CCF | 0.0 |
| O=CCC(F)F | 47.7 |
| O/C=C/C(F)F | 78.2 |
| O/C(=C\F)CF | 118.7 |

### C7H13NO3 (±0.9 kJ/mol)

| isomer | relative enthalpy (kJ/mol) |
| --- | --- |
| CC(=O)O[C@H]1CCC[C@@H](O)N1 | 0.0 |
| CC(=O)O[C@H]1CCC[C@H](O)N1 | 18.0 |

### C4H9NS (±0.7 kJ/mol)

| isomer | relative enthalpy (kJ/mol) |
| --- | --- |
| CS[C@H]1C[N@]1C | 0.0 |
| CS[C@H]1C[N@@]1C | 2.4 |

### C5H3F3S (±1.7 kJ/mol)

| isomer | relative enthalpy (kJ/mol) |
| --- | --- |
| FC(F)(F)c1ccsc1 | 0.0 |
| 2-trifluoromethylthiophene (FC(F)(F)c1cccs1) | 8.4 |
| C#CC(=S)CC(F)(F)F | 207.8 |